Conformers (calculated, gas phase, atoms numbered as in the SMILES, hydrogens last, machine-learned potential, ±0.1 kcal/mol):

**CC(=O)NCc1ccccc1N(C)C**

conformer: shape | ΔE (kcal/mol)
1: C1-C2-N4-C5 -171°; C2-N4-C5-C6 93°; N4-C5-C6-C7 -114°; C10-C11-N12-C13 -97° | 0.00
2: C1-C2-N4-C5 179°; C2-N4-C5-C6 150°; N4-C5-C6-C7 -133°; C10-C11-N12-C13 -108° | 0.15
3: C1-C2-N4-C5 179°; C2-N4-C5-C6 102°; N4-C5-C6-C7 -36°; C10-C11-N12-C13 19° | 0.70
4: C1-C2-N4-C5 179°; C2-N4-C5-C6 149°; N4-C5-C6-C7 80°; C10-C11-N12-C13 18° | 1.23

**N#C[C@@H]1CS[C@@H](/C=N/O)[C@]2(Cl)NNC[C@]12CNc1cnoc1**

1: S5-C6-C7-N8 -121°; C7-N8-O9-H28 -178°; C14-C15-C16-N17 175°; C15-C16-N17-C18 116°; C16-N17-C18-C19 172° | 0.00
2: S5-C6-C7-N8 -135°; C7-N8-O9-H28 -179°; C14-C15-C16-N17 -37°; C15-C16-N17-C18 169°; C16-N17-C18-C19 -55°; C2 on C3 equatorial; C7 on C6 equatorial; Cl11 on C10 axial; N12 on C10 equatorial; C14 on C15 axial; C16 on C15 equatorial | 1.48
3: S5-C6-C7-N8 105°; C7-N8-O9-H28 -169°; C14-C15-C16-N17 -166°; C15-C16-N17-C18 169°; C16-N17-C18-C19 -19°; hydrogen bond N17-H···N8 1.94 Å | 3.50
4: S5-C6-C7-N8 -106°; C7-N8-O9-H28 180°; C14-C15-C16-N17 -74°; C15-C16-N17-C18 85°; C16-N17-C18-C19 51° | 3.97
5: S5-C6-C7-N8 110°; C7-N8-O9-H28 -178°; C14-C15-C16-N17 35°; C15-C16-N17-C18 149°; C16-N17-C18-C19 -45° | 5.15

**NS(=O)(=O)[C@@]1(C(F)F)CCCCC[C@@H]1C(=O)O**

1: H18-N1-S2-O3 -55°; N1-S2-C5-C6 66°; S2-C5-C6-F7 -179°; C13-C14-C15-O16 140°; C14-C15-O17-H32 -179°; hydrogen bond N1-H···O16 2.02 Å | 0.00
2: H18-N1-S2-O3 -22°; N1-S2-C5-C6 -71°; S2-C5-C6-F7 -73°; C13-C14-C15-O16 -101°; C14-C15-O17-H32 -177° | 2.15
3: H18-N1-S2-O3 -17°; N1-S2-C5-C6 -72°; S2-C5-C6-F7 65°; C13-C14-C15-O16 105°; C14-C15-O17-H32 177° | 2.98
4: H18-N1-S2-O3 24°; N1-S2-C5-C6 163°; S2-C5-C6-F7 63°; C13-C14-C15-O16 120°; C14-C15-O17-H32 -178°; hydrogen bond N1-H···O16 2.22 Å | 3.55
5: H18-N1-S2-O3 145°; N1-S2-C5-C6 167°; S2-C5-C6-F7 68°; C13-C14-C15-O16 -60°; C14-C15-O17-H32 179° | 3.90